**Electron affinities of radicals, computed (isolated molecules, 298.15 K, ±0.019 eV)**

radical: anion; electron affinity (eV)
[O]c1cc(Cl)on1: [O-]c1cc(Cl)on1; 3.058
[O]c1cc(F)no1: [O-]c1cc(F)no1; 3.062
[O]c1cc(Cl)no1: [O-]c1cc(Cl)no1; 3.100